Reaction enthalpies from bond strengths, calculated (isolated molecules, 298.15 K, bond dissociation enthalpies in kJ/mol, from a machine-learned potential, ±2 kJ/mol):

N#CC1CCN(F)C(=O)C1 + Cl (hydrogen chloride) → O=C1CC(Cl)CCN1F + C#N (hydrogen cyanide)
Broken: C-C in N#CC1CCN(F)C(=O)C1 489.7, Cl-H in Cl (hydrogen chloride) 431.1
Formed: C-Cl in O=C1CC(Cl)CCN1F 351.9, C-H in C#N (hydrogen cyanide) 528.3
ΔH = 920.8 - 880.2 = 40.6 kJ/mol

N#CN1CCC(CN)CC1=O + OO (hydrogen peroxide) → N#CN1CCC(O)CC1=O + NCO
Broken: C-C in N#CN1CCC(CN)CC1=O 343.6, O-O in OO (hydrogen peroxide) 209.5
Formed: C-O in N#CN1CCC(O)CC1=O 399.1, C-O in NCO 386.6
ΔH = 553.1 - 785.7 = -232.6 kJ/mol

N#CN1CCC(Cl)CC1=O + O (water) → N#CO + O=C1CC(Cl)CCN1
Broken: C-N in N#CN1CCC(Cl)CC1=O 480.9, O-H in O (water) 496.4
Formed: C-O in N#CO 491.9, N-H in O=C1CC(Cl)CCN1 452.9
ΔH = 977.3 - 944.8 = 32.5 kJ/mol